Calculated geometry (gas phase, Å, at the energy minimum)

**N[C@@H](C[C@@H]1C[C@@H](Cl)O1)c1n[nH]c(O/C=N\O)n1, C8H12ClN5O3**

Rotational constants (GHz): 0.840, 0.142, 0.125

29
N[C@@H](C[C@@H]1C[C@@H](Cl)O1)c1n[nH]c(O/C=N\O)n1
N 0.3500 -1.2831 -2.4884
C 0.3640 -0.6286 -1.1899
C -0.0446 0.8365 -1.3401
C 0.9481 1.6077 -2.1679
C 2.3071 1.9383 -1.5328
C 1.9301 3.3826 -1.8482
Cl 2.8556 4.0709 -3.2306
O 0.6197 3.0307 -2.2063
C -0.5034 -1.2897 -0.1575
N -1.3553 -2.2491 -0.4494
N -1.9212 -2.5134 0.7638
C -1.3798 -1.7104 1.6836
O -1.7877 -1.8027 2.9574
C -1.1715 -0.9643 3.8466
N -1.4711 -0.9516 5.0770
O -2.4750 -1.8718 5.3771
N -0.4806 -0.9167 1.1645
H 0.6853 -2.2336 -2.3982
H -0.6075 -1.3615 -2.8108
H 1.3894 -0.6584 -0.8100
H -0.1248 1.2966 -0.3545
H -1.0299 0.8872 -1.8113
H 1.0221 1.2101 -3.1780
H 3.1974 1.5580 -2.0204
H 2.3370 1.7406 -0.4625
H 1.9714 4.1406 -1.0737
H -2.6307 -3.2141 0.8745
H -0.4102 -0.3050 3.4641
H -2.5843 -1.7458 6.3221

**N[C@@H](C[C@H]1C[C@@H](Cl)O1)c1n[nH]c(O/C=N/O)n1, C8H12ClN5O3**

Rotational constants (GHz): 0.903, 0.152, 0.140

29
N[C@@H](C[C@H]1C[C@@H](Cl)O1)c1n[nH]c(O/C=N/O)n1
N -2.5081 0.0286 0.4957
C -1.2683 0.1957 -0.2641
C -0.6429 1.5432 0.0894
C -1.5109 2.6898 -0.3587
C -0.8831 4.0909 -0.3164
C -0.8967 3.9868 -1.8383
Cl 0.7396 3.8431 -2.5760
O -1.5869 2.7645 -1.8202
C -0.2885 -0.9091 -0.0264
N 0.1857 -1.6732 -0.9913
N 1.0140 -2.5156 -0.3154
C 0.9790 -2.2076 0.9873
O 1.6611 -2.8165 1.9834
C 2.5038 -3.8441 1.7578
N 2.7263 -4.3335 0.6076
O 3.6473 -5.3846 0.7238
N 0.1756 -1.2047 1.2263
H -3.0175 -0.7743 0.1497
H -2.2739 -0.1745 1.4611
H -1.5110 0.1945 -1.3268
H -0.5012 1.5996 1.1726
H 0.3382 1.6312 -0.3811
H -2.5133 2.6058 0.0531
H -1.5358 4.8689 0.0688
H 0.1015 4.1605 0.1345
H -1.4008 4.7501 -2.4218
H 1.5501 -3.2407 -0.7585
H 2.9647 -4.2000 2.6686
H 3.7518 -5.6746 -0.1847

**O=C(O)CC(=O)c1ccc2ccncc2c1, C12H9NO3**

Rotational constants (GHz): 1.012, 0.342, 0.275

25
O=C(O)CC(=O)c1ccc2ccncc2c1
O 1.2095 -0.3070 -3.3725
C 2.0767 -0.1279 -2.5590
O 2.9623 -1.0758 -2.2066
C 2.3244 1.1555 -1.8088
C 2.2707 0.9803 -0.2951
O 3.2510 1.2116 0.3783
C 0.9935 0.5348 0.3260
C 0.9927 0.2633 1.7207
C -0.1454 -0.1529 2.3519
C -1.3498 -0.3177 1.6197
C -2.5656 -0.7467 2.1955
C -3.6744 -0.8765 1.4004
N -3.6898 -0.6174 0.0649
C -2.5648 -0.2180 -0.4794
C -1.3520 -0.0440 0.2344
C -0.1646 0.3848 -0.4022
H 2.7430 -1.8646 -2.7191
H 1.5885 1.8839 -2.1407
H 3.3253 1.5117 -2.0421
H 1.9187 0.3952 2.2613
H -0.1415 -0.3624 3.4131
H -2.6191 -0.9710 3.2519
H -4.6160 -1.2039 1.8189
H -2.5787 -0.0159 -1.5451
H -0.1946 0.5808 -1.4663

**N[C@@H](Nc1cnns1)[C@@H]1CC[C@@H](O)[C@@H](CO)C1, C10H18N4O2S**

Rotational constants (GHz): 0.745, 0.225, 0.222

35
N[C@@H](Nc1cnns1)[C@@H]1CC[C@@H](O)[C@@H](CO)C1
N 2.7560 -0.8185 -0.6238
C 1.6508 -0.1342 -1.2620
N 1.2612 -0.9711 -2.3939
C 0.7376 -2.2301 -2.1656
C -0.2189 -2.8723 -2.9192
N -0.5035 -4.1398 -2.5169
N 0.1637 -4.5259 -1.4892
S 1.2323 -3.3249 -0.9519
C 0.5294 0.1277 -0.2499
C -0.7324 0.6302 -0.9490
C -1.8395 0.9340 0.0551
C -1.3764 1.9346 1.1010
O -2.3865 2.1644 2.0839
C -0.1180 1.4701 1.8281
C -0.3701 0.2939 2.7730
O -0.9931 0.6889 3.9782
C 0.9695 1.1540 0.7972
H 3.0525 -0.3523 0.2204
H 3.5455 -0.8774 -1.2527
H 1.9293 0.8291 -1.7106
H 0.7433 -0.4672 -3.0965
H -0.7310 -2.4602 -3.7743
H 0.3051 -0.8221 0.2451
H -1.0921 -0.1100 -1.6646
H -0.4900 1.5389 -1.5129
H -2.1540 0.0136 0.5502
H -2.7149 1.3329 -0.4637
H -1.1441 2.8810 0.5968
H -3.2085 2.3762 1.6370
H 0.2298 2.2934 2.4567
H -0.9506 -0.4910 2.2779
H 0.5873 -0.1455 3.0557
H -1.7754 1.1887 3.7258
H 1.8548 0.8144 1.3384
H 1.2511 2.0762 0.2762

**N[C@@H](Nc1cnns1)[C@@H]1CC[C@H](O)[C@H](CO)C1, C10H18N4O2S**

Rotational constants (GHz): 1.102, 0.166, 0.158

35
N[C@@H](Nc1cnns1)[C@@H]1CC[C@H](O)[C@H](CO)C1
N -2.3088 0.6534 -0.8193
C -0.8778 0.7839 -0.9941
N -0.4262 2.1072 -1.4422
C -0.8228 2.5598 -2.6736
C -1.2509 1.8289 -3.7643
N -1.5224 2.5788 -4.8665
N -1.3527 3.8372 -4.7289
S -0.8144 4.2005 -3.1423
C -0.1401 0.4226 0.2934
C 1.3757 0.4783 0.1056
C 2.1092 0.1027 1.3882
C 1.6929 -1.2658 1.9041
O 2.0880 -2.2970 0.9879
C 0.1805 -1.3534 2.0693
C -0.2673 -2.7173 2.5887
O -0.1798 -3.7527 1.6309
C -0.5516 -0.9632 0.7881
H -2.8013 0.8897 -1.6709
H -2.6371 1.2805 -0.0947
H -0.5759 0.0781 -1.7706
H -0.4253 2.8064 -0.7155
H -1.3696 0.7598 -3.8176
H -0.4259 1.1649 1.0559
H 1.6896 1.4676 -0.2237
H 1.6502 -0.2222 -0.6875
H 1.9005 0.8410 2.1678
H 3.1900 0.1180 1.2242
H 2.1644 -1.4562 2.8742
H 3.0430 -2.2751 0.8998
H -0.0742 -0.6264 2.8504
H -1.3166 -2.6639 2.8790
H 0.3129 -2.9666 3.4856
H 0.7032 -3.6996 1.2515
H -1.6261 -1.0025 0.9570
H -0.3334 -1.6972 0.0100

**O=C(CCCl)SCc1ccncc1, C9H10ClNOS**

Rotational constants (GHz): 0.984, 0.370, 0.304

23
O=C(CCCl)SCc1ccncc1
O 0.5688 1.7677 -1.0383
C 1.4441 1.2466 -0.3901
C 2.8568 1.0772 -0.9105
C 2.8531 0.6286 -2.3555
Cl 2.1666 -1.0133 -2.5011
S 1.2339 0.6350 1.2520
C -0.5253 1.0045 1.5008
C -1.3983 -0.1578 1.1342
C -1.8459 -1.0529 2.0999
C -2.6317 -2.1308 1.7101
N -2.9924 -2.3675 0.4473
C -2.5584 -1.5009 -0.4726
C -1.7697 -0.3940 -0.1871
H 3.4166 0.3823 -0.2859
H 3.3381 2.0569 -0.8470
H 2.2368 1.2841 -2.9618
H 3.8608 0.5876 -2.7552
H -0.6319 1.2610 2.5525
H -0.7425 1.8779 0.8882
H -1.5890 -0.9187 3.1422
H -2.9889 -2.8382 2.4475
H -2.8584 -1.7031 -1.4926
H -1.4431 0.2677 -0.9769